**Computed heats of reaction (isolated molecules, 298.15 K, ±5 kJ/mol)**

reaction	ΔH (kJ/mol)
COC(=O)C(=Cc1cccnc1)Cc1[nH]nc2cccnc12 + C=CC=C (1,3-butadiene) = COC(=O)C1(Cc2[nH]nc3cccnc23)CC=CCC1c1cccnc1	-140.2